## Calculated isomers (isolated molecules, 298.15 K)

### C6H14O2Si (±0.8 kJ/mol)

isomer,enthalpy above the lowest of these (kJ/mol)
C[Si](C)(C)O/C=C/CO,0
C[Si](C)(C)O/C=C\CO,1

### C12H15NO2 (±1 kJ/mol)

isomer,enthalpy above the lowest of these (kJ/mol)
C=C(CO/C=C\CN)Oc1ccccc1,0
C=C(CO/C=C/CN)Oc1ccccc1,0

### C10H10BNO2 (±3 kJ/mol)

isomer,enthalpy above the lowest of these (kJ/mol)
Nc1ccc(B(O)O)c2ccccc12,0
N#Cc1ccc(/C=C/CB(O)O)cc1,99
N#Cc1ccc(C/C=C/B(O)O)cc1,108
N#Cc1ccc([C@H]2C[C@@H]2B(O)O)cc1,125
CC(=O)OCBc1ccc(C#N)cc1,386
CC#CCBc1ccc([N+](=O)[O-])cc1,787

### C8H16N2OSi (±2 kJ/mol)

isomer,enthalpy above the lowest of these (kJ/mol)
CCc1n[nH]cc1O[Si](C)(C)C,0
CC(=O)N[C@H](C#N)C[Si](C)(C)C,26
C[Si](C)(C)CNC(=O)CCC#N,28
C[Si](C)(C)NCOc1ccc[nH]1,47
CN(C[Si](C)(C)C)C(=O)CC#N,70
C[Si](C)(C)CN(C=O)CCC#N,70
CC(=O)[C@](N)(C#N)C[Si](C)(C)C,77
C[Si](C)(C)c1cc(CCO)n[nH]1,86
COCc1cc([Si](C)(C)C)[nH]n1,141
COCc1cc([Si](C)(C)C)n[nH]1,147
CC(=O)N/N=C/C=C/[Si](C)(C)C,149
C[Si](C)(C)C[C@](N)(C#N)[C@@H]1CO1,192

### C7H9NO3S (±2 kJ/mol)

isomer,enthalpy above the lowest of these (kJ/mol)
COS(=O)(=O)c1cccc(N)c1,0
C[S@](=O)c1ccc(CC(=O)O)[nH]1,5
CS(=O)(=O)c1ccc(CO)cn1,47
CS(=O)(=O)c1nc(C2CC2)co1,163
C#CCC[C@](O)(C#N)S(C)(=O)=O,224
C[S@](=O)[C@@H]1C=C[C@H]([N+](=O)[O-])C=C1,375

### C15H19NO (±1.1 kJ/mol)

isomer,enthalpy above the lowest of these (kJ/mol)
C=C[C@H](N/C=C\CC(C)=O)c1ccc(C)cc1,0
C=C[C@H](N/C=C/CC(C)=O)c1ccc(C)cc1,10

### C7H9NO3S (±2 kJ/mol)

isomer,enthalpy above the lowest of these (kJ/mol)
CS(=O)(=O)OCc1ccncc1,0
COc1ccc(S(N)(=O)=O)cc1,6
CS(=O)(=O)c1ccncc1CO,24
CC(=O)Oc1ccc([S@](C)=O)[nH]1,37
CC#C[C@H]1NC(=O)[C@@H]1S(C)(=O)=O,170
C=C(C)c1cc(S(C)(=O)=O)on1,190
C#CC/C=N/C(=O)CS(C)(=O)=O,195
CS(=O)(=O)c1cc(C2CC2)on1,222

### C6H8F3N (±0.8 kJ/mol)

isomer,enthalpy above the lowest of these (kJ/mol)
C=CC[C@H]1N[C@@H]1C(F)(F)F,0
C=CC[C@H]1N[C@H]1C(F)(F)F,9